Vibrations, computed (gas phase, harmonic)

CC(C)(C)[C@@H]1CO[C@@H]2O[C@H](C(=O)Nc3nc[nH]n3)[C@@H]2C1, C13H20N4O3

Harmonic vibrations (cm^-1): 13, 25, 38, 50, 63, 102, 123, 166, 185, 211, 234, 239, 268, 282, 295, 315, 333, 351, 374, 391, 395, 434, 445, 464, 477, 516, 524, 551, 566, 634, 667, 673, 750, 758, 788, 799, 838, 850, 869, 900, 916, 936, 947, 952, 959, 966, 971, 985, 994, 1001, 1034, 1040, 1055, 1065, 1110, 1122, 1134, 1162, 1180, 1195, 1205, 1233, 1241, 1254, 1265, 1269, 1284, 1300, 1316, 1319, 1336, 1347, 1357, 1366, 1376, 1392, 1403, 1408, 1415, 1434, 1441, 1484, 1488, 1490, 1493, 1494, 1509, 1515, 1518, 1521, 1525, 1527, 1617, 1782, 3008, 3024, 3026, 3030, 3052, 3065, 3080, 3094, 3095, 3097, 3102, 3104, 3109, 3111, 3116, 3122, 3140, 3273, 3589, 3684
Zero-point energy: 888.4 kJ/mol
Entropy at 298.15 K (vibrations below 60 cm^-1 counted as 60): 575.0 J/(mol K)
Rotational constants (GHz): 0.444, 0.281, 0.217

CC(C)(C)[C@@H]1CO[C@@H]2O[C@H](C(=O)Nc3nc[nH]n3)[C@H]2C1, C13H20N4O3

Harmonic vibrations (cm^-1): 19, 29, 42, 51, 67, 95, 126, 143, 173, 200, 230, 241, 258, 264, 275, 314, 333, 344, 353, 363, 384, 400, 436, 457, 486, 511, 522, 545, 552, 627, 655, 675, 717, 738, 764, 784, 840, 861, 869, 882, 926, 947, 950, 960, 961, 970, 982, 992, 1007, 1030, 1032, 1045, 1068, 1079, 1099, 1113, 1122, 1164, 1177, 1188, 1207, 1222, 1228, 1248, 1258, 1270, 1285, 1293, 1294, 1310, 1337, 1343, 1360, 1370, 1372, 1402, 1406, 1410, 1427, 1434, 1464, 1478, 1487, 1490, 1492, 1493, 1508, 1515, 1518, 1526, 1530, 1594, 1601, 1780, 2984, 3015, 3027, 3030, 3034, 3043, 3060, 3065, 3083, 3099, 3103, 3106, 3109, 3114, 3116, 3120, 3146, 3274, 3589, 3686
Zero-point energy: 886.4 kJ/mol
Entropy at 298.15 K (vibrations below 60 cm^-1 counted as 60): 583.2 J/(mol K)
Rotational constants (GHz): 0.778, 0.140, 0.138